Electron affinities of radicals (computed, gas phase, 298.15 K, ±0.5 kcal/mol)

radical: anion | electron affinity (kcal/mol)
- C=C[CH]C(=O)CC#N: C=C[CH-]C(=O)CC#N | 54.6
- C=CCC(=O)[CH]C#N: C=CCC(=O)[CH-]C#N | 69.1